# Bond dissociation enthalpies, computed (isolated molecules, 298.15 K, from a machine-learned potential, ±0.4 kcal/mol)

## CC(C)=S

| bond | radicals formed | bond dissociation enthalpy (kcal/mol) |
| --- | --- | --- |
| C-C | [CH3] (methyl radical) + C[C]=S | 84.9 |
| C-H | [CH2]C(C)=S + [H] (hydrogen atom) | 84.3 |

## CC(C)C(=S)CC(=O)O

| bond | radicals formed | bond dissociation enthalpy (kcal/mol) |
| --- | --- | --- |
| C-C | [CH3] (methyl radical) + C[CH]C(=S)CC(=O)O | 69.1 |
| C-C | C[CH]C (isopropyl radical) + O=C(O)C[C]=S | 84.6 |
| C-C | CC(C)[C]=S + [CH2]C(=O)O | 78.4 |
| C-C | [CH2]C(=S)C(C)C + O=[C]O | 72.6 |
| C-O | CC(C)C(=S)C[C]=O + [OH] (hydroxyl radical) | 108.4 |
| C-H | [CH2]C(C)C(=S)CC(=O)O + [H] (hydrogen atom) | 101.4 |
| C-H | C[C](C)C(=S)CC(=O)O + [H] (hydrogen atom) | 78.4 |
| C-H | CC(C)C(=S)[CH]C(=O)O + [H] (hydrogen atom) | 82.1 |
| O-H | CC(C)C(=S)CC([O])=O + [H] (hydrogen atom) | 110.3 |

## CC(C)C(=S)CCCl

| bond | radicals formed | bond dissociation enthalpy (kcal/mol) |
| --- | --- | --- |
| C-C | [CH3] (methyl radical) + C[CH]C(=S)CCCl | 68.4 |
| C-C | C[CH]C (isopropyl radical) + S=[C]CCCl | 81.6 |
| C-C | CC(C)[C]=S + [CH2]CCl | 82.6 |
| C-C | [CH2]C(=S)C(C)C + [CH2]Cl | 69.3 |
| C-Cl | [CH2]CC(=S)C(C)C + [Cl] (chlorine atom) | 84.1 |
| C-H | [CH2]C(C)C(=S)CCCl + [H] (hydrogen atom) | 101.5 |
| C-H | C[C](C)C(=S)CCCl + [H] (hydrogen atom) | 76.8 |
| C-H | CC(C)C(=S)[CH]CCl + [H] (hydrogen atom) | 82.2 |
| C-H | CC(C)C(=S)C[CH]Cl + [H] (hydrogen atom) | 97.0 |

## CC(C)CC(=S)C1CO1

| bond | radicals formed | bond dissociation enthalpy (kcal/mol) |
| --- | --- | --- |
| C-C | [CH3] (methyl radical) + C[CH]CC(=S)C1CO1 | 87.3 |
| C-C | C[CH]C (isopropyl radical) + [CH2]C(=S)C1CO1 | 70.2 |
| C-C | [CH2]C(C)C + S=[C]C1CO1 | 86.5 |
| C-C | CC(C)C[C]=S + [CH]1CO1 | 90.7 |
| C-H | [CH2]C(C)CC(=S)C1CO1 + [H] (hydrogen atom) | 102.2 |
| C-H | C[C](C)CC(=S)C1CO1 + [H] (hydrogen atom) | 95.9 |
| C-H | CC(C)[CH]C(=S)C1CO1 + [H] (hydrogen atom) | 82.3 |
| C-H | CC(C)CC(=S)[C]1CO1 + [H] (hydrogen atom) | 84.2 |
| C-H | CC(C)CC(=S)C1[CH]O1 + [H] (hydrogen atom) | 103.9 |

## CC(C)CC(N)=S

| bond | radicals formed | bond dissociation enthalpy (kcal/mol) |
| --- | --- | --- |
| C-C | [CH3] (methyl radical) + C[CH]CC(N)=S | 89.0 |
| C-C | C[CH]C (isopropyl radical) + [CH2]C(N)=S | 79.0 |
| C-C | [CH2]C(C)C + N[C]=S | 85.7 |
| C-N | CC(C)C[C]=S + [NH2] (amino radical) | 98.4 |
| C-H | [CH2]C(C)CC(N)=S + [H] (hydrogen atom) | 101.8 |
| C-H | C[C](C)CC(N)=S + [H] (hydrogen atom) | 96.9 |
| C-H | CC(C)[CH]C(N)=S + [H] (hydrogen atom) | 89.7 |
| N-H | CC(C)CC([NH])=S + [H] (hydrogen atom) | 95.0 |

## CC(C)CC(O)=S

| bond | radicals formed | bond dissociation enthalpy (kcal/mol) |
| --- | --- | --- |
| C-C | [CH3] (methyl radical) + C[CH]CC(O)=S | 88.7 |
| C-C | C[CH]C (isopropyl radical) + [CH2]C(O)=S | 76.8 |
| C-C | [CH2]C(C)C + O[C]=S | 92.1 |
| C-O | CC(C)C[C]=S + [OH] (hydroxyl radical) | 104.4 |
| C-H | [CH2]C(C)CC(O)=S + [H] (hydrogen atom) | 102.2 |
| C-H | C[C](C)CC(O)=S + [H] (hydrogen atom) | 96.5 |
| C-H | CC(C)[CH]C(O)=S + [H] (hydrogen atom) | 86.8 |
| O-H | CC(C)CC([O])=S + [H] (hydrogen atom) | 84.3 |

## CC(C)CC=S

| bond | radicals formed | bond dissociation enthalpy (kcal/mol) |
| --- | --- | --- |
| C-C | [CH3] (methyl radical) + C[CH]CC=S | 87.8 |
| C-C | C[CH]C (isopropyl radical) + [CH2]C=S | 68.5 |
| C-C | [CH2]C(C)C + [CH]=S | 85.3 |
| C-H | [CH2]C(C)CC=S + [H] (hydrogen atom) | 101.9 |
| C-H | C[C](C)CC=S + [H] (hydrogen atom) | 96.1 |
| C-H | CC(C)[CH]C=S + [H] (hydrogen atom) | 78.5 |
| C-H | CC(C)C[C]=S + [H] (hydrogen atom) | 91.3 |

## CC(F)=S

| bond | radicals formed | bond dissociation enthalpy (kcal/mol) |
| --- | --- | --- |
| C-C | [CH3] (methyl radical) + F[C]=S | 94.2 |
| C-F | C[C]=S + [F] (fluorine atom) | 112.8 |
| C-H | [CH2]C(F)=S + [H] (hydrogen atom) | 88.0 |